# Bond dissociation enthalpies (computed, isolated molecules, 298.15 K, ±3 kJ/mol)

## CC(C)(C)C1C(=O)NC1c1ccc(F)cc1

bond	radicals formed	bond dissociation enthalpy (kJ/mol)
C-F	CC(C)(C)C1C(=O)NC1c1cc[c]cc1 + [F] (fluorine atom)	529.7
C-H	CC(C)(C)C1C(=O)NC1c1c[c]c(F)cc1 + [H] (hydrogen atom)	482.3
C-H	CC(C)(C)C1C(=O)NC1c1[c]cc(F)cc1 + [H] (hydrogen atom)	473.2
N-H	CC(C)(C)C1C(=O)[N]C1c1ccc(F)cc1 + [H] (hydrogen atom)	455.4
C-C	CC(C)(C)C1[CH]NC1=O + Fc1cc[c]cc1	432.8
C-H	[CH2]C(C)(C)C1C(=O)NC1c1ccc(F)cc1 + [H] (hydrogen atom)	426.7
C-H	CC(C)(C)[C]1C(=O)NC1c1ccc(F)cc1 + [H] (hydrogen atom)	408.5
C-C	C[C](C)C (tert-butyl radical) + O=C1[CH]C(c2ccc(F)cc2)N1	375.8
C-H	CC(C)(C)C1[C](c2ccc(F)cc2)NC1=O + [H] (hydrogen atom)	365.8
C-C	[CH3] (methyl radical) + C[C](C)C1C(=O)NC1c1ccc(F)cc1	364.8

## CN(C)c1ccnc(CCl)n1

bond	radicals formed	bond dissociation enthalpy (kJ/mol)
C-H	CN(C)c1[c]cnc(CCl)n1 + [H] (hydrogen atom)	471.6
C-H	CN(C)c1c[c]nc(CCl)n1 + [H] (hydrogen atom)	449.3
C-N	C[N]C + ClCc1n[c]ccn1	417.9
C-C	CN(C)c1ccn[c]n1 + [CH2]Cl	408.6
C-H	[CH2]N(C)c1ccnc(CCl)n1 + [H] (hydrogen atom)	383.0
C-H	CN(C)c1ccnc([CH]Cl)n1 + [H] (hydrogen atom)	370.0
C-N	[CH3] (methyl radical) + C[N]c1ccnc(CCl)n1	333.0
C-Cl	[CH2]c1nccc(N(C)C)n1 + [Cl] (chlorine atom)	308.8

## N#CC1(Cc2nccnc2NN)CCCCC1C(=O)O

bond	radicals formed	bond dissociation enthalpy (kJ/mol)
C-C	[C]#N + NNc1nccnc1C[C]1CCCCC1C(=O)O	489.8
O-H	N#CC1(Cc2nccnc2NN)CCCCC1C([O])=O + [H] (hydrogen atom)	461.7
C-O	N#CC1(Cc2nccnc2NN)CCCCC1[C]=O + [OH] (hydroxyl radical)	458.7
C-H	N#CC1(Cc2n[c]cnc2NN)CCCCC1C(=O)O + [H] (hydrogen atom)	458.7
C-H	N#CC1(Cc2nc[c]nc2NN)CCCCC1C(=O)O + [H] (hydrogen atom)	451.6
C-C	[CH2]C1(C#N)CCCCC1C(=O)O + NNc1[c]nccn1	422.5
C-H	N#CC1(Cc2nccnc2NN)[CH]CCCC1C(=O)O + [H] (hydrogen atom)	421.0
C-H	N#CC1(Cc2nccnc2NN)CC[CH]CC1C(=O)O + [H] (hydrogen atom)	416.3
C-H	N#CC1(Cc2nccnc2NN)C[CH]CCC1C(=O)O + [H] (hydrogen atom)	415.9
C-H	N#CC1(Cc2nccnc2NN)CCC[CH]C1C(=O)O + [H] (hydrogen atom)	415.8
C-H	N#CC1(Cc2nccnc2NN)CCCC[C]1C(=O)O + [H] (hydrogen atom)	398.0
C-C	N#CC1(Cc2nccnc2NN)[CH]CCCC1 + O=[C]O	382.3
C-H	N#CC1([CH]c2nccnc2NN)CCCCC1C(=O)O + [H] (hydrogen atom)	373.2
C-N	N#CC1(Cc2[c]nccn2)CCCCC1C(=O)O + [NH]N	361.9
N-H	N#CC1(Cc2nccnc2N[NH])CCCCC1C(=O)O + [H] (hydrogen atom)	345.0
N-H	N#CC1(Cc2nccnc2[N]N)CCCCC1C(=O)O + [H] (hydrogen atom)	310.5
C-C	N#C[C]1CCCCC1C(=O)O + [CH2]c1nccnc1NN	291.5
N-N	N#CC1(Cc2nccnc2[NH])CCCCC1C(=O)O + [NH2] (amino radical)	265.6

## CP(C)C1CCC=C1c1ccncc1

bond	radicals formed	bond dissociation enthalpy (kJ/mol)
C-C	CP(C)C1[C]=CCC1 + [c]1ccncc1	501.2
C-H	CP(C)C1CC[C]=C1c1ccncc1 + [H] (hydrogen atom)	476.0
C-H	CP(C)C1CCC=C1c1[c]cncc1 + [H] (hydrogen atom)	473.7
C-H	CP(C)C1CCC=C1c1c[c]ncc1 + [H] (hydrogen atom)	449.1
C-H	[CH2]P(C)C1CCC=C1c1ccncc1 + [H] (hydrogen atom)	406.0
C-H	CP(C)C1[CH]CC=C1c1ccncc1 + [H] (hydrogen atom)	398.8
C-H	CP(C)[C]1CCC=C1c1ccncc1 + [H] (hydrogen atom)	347.5
C-H	CP(C)C1C[CH]C=C1c1ccncc1 + [H] (hydrogen atom)	331.3
C-P	[CH3] (methyl radical) + C[P]C1CCC=C1c1ccncc1	309.4
C-P	C[P]C + [CH]1CCC=C1c1ccncc1	243.3